**Calculated conformers (isolated molecules, atoms numbered as in the SMILES, hydrogens last, from a machine-learned potential, ±0.4 kJ/mol)**

C=C/C=C(/C#N)C=O:

conformer: shape | ΔE (kJ/mol)
- 1: C1-C2-C3-C4 180°; C3-C4-C7-O8 0° | 0.0
- 2: C1-C2-C3-C4 -179°; C3-C4-C7-O8 180° | 4.7
- 3: C1-C2-C3-C4 -43°; C3-C4-C7-O8 171° | 17.7
- 4: C1-C2-C3-C4 28°; C3-C4-C7-O8 -23° | 23.8

13
C=C/C=C(/C#N)C=O conformer 1, 0.0 kJ/mol
C 2.47 -0.64 0.10
C 1.24 -0.39 -0.37
C 0.19 0.03 0.53
C -1.09 0.32 0.21
C -2.00 0.72 1.24
N -2.76 1.05 2.05
C -1.68 0.26 -1.16
O -1.09 -0.06 -2.16
H 2.70 -0.53 1.15
H 3.27 -0.95 -0.55
H 1.01 -0.50 -1.42
H 0.47 0.13 1.57
H -2.75 0.54 -1.20

13
C=C/C=C(/C#N)C=O conformer 2, 4.7 kJ/mol
C -0.86 1.36 -1.97
C -0.50 1.00 -0.73
C 0.05 -0.31 -0.47
C 0.44 -0.81 0.73
C 0.96 -2.14 0.80
N 1.37 -3.22 0.83
C 0.36 -0.06 2.01
O 0.71 -0.53 3.06
H -1.27 2.34 -2.17
H -0.75 0.68 -2.80
H -0.62 1.70 0.09
H 0.15 -0.96 -1.33
H -0.03 0.96 1.94

13
C=C/C=C(/C#N)C=O conformer 3, 17.7 kJ/mol
C -0.26 2.02 -0.37
C -0.61 1.26 0.67
C -0.01 -0.02 1.01
C 0.30 -1.01 0.14
C 0.98 -2.18 0.63
N 1.53 -3.12 1.03
C -0.10 -1.02 -1.29
O 0.32 -1.83 -2.08
H 0.53 1.71 -1.05
H -0.72 2.98 -0.55
H -1.34 1.64 1.37
H 0.21 -0.19 2.06
H -0.82 -0.24 -1.58

13
C=C/C=C(/C#N)C=O conformer 4, 23.8 kJ/mol
C -1.83 1.20 0.10
C -1.59 -0.12 0.17
C -0.38 -0.85 -0.17
C 0.93 -0.50 -0.16
C 1.89 -1.52 -0.49
N 2.70 -2.31 -0.76
C 1.55 0.77 0.28
O 0.99 1.84 0.34
H -1.08 1.90 -0.22
H -2.81 1.57 0.35
H -2.42 -0.77 0.44
H -0.56 -1.89 -0.43
H 2.61 0.67 0.56

C=C/C=C(\C#N)C=O:

- 1: C1-C2-C3-C4 -180°; C3-C4-C7-O8 0° | 0.0
- 2: C1-C2-C3-C4 8°; C3-C4-C7-O8 0° | 14.3

13
C=C/C=C(\C#N)C=O conformer 1, 0.0 kJ/mol
C 1.16 -1.50 1.75
C 0.51 -1.16 0.63
C 0.16 0.21 0.35
C -0.50 0.63 -0.76
C -0.92 -0.27 -1.78
N -1.27 -0.98 -2.63
C -0.82 2.07 -0.94
O -0.51 2.92 -0.14
H 1.44 -0.75 2.48
H 1.43 -2.53 1.96
H 0.23 -1.92 -0.10
H 0.43 0.97 1.07
H -1.35 2.32 -1.87

13
C=C/C=C(\C#N)C=O conformer 2, 14.3 kJ/mol
C -1.74 0.68 -1.20
C -0.75 -0.18 -1.45
C 0.38 -0.50 -0.59
C 0.62 -0.13 0.69
C -0.24 0.69 1.47
N -0.90 1.36 2.15
C 1.87 -0.60 1.36
O 2.69 -1.31 0.82
H -2.52 0.83 -1.93
H -1.80 1.26 -0.29
H -0.75 -0.70 -2.40
H 1.15 -1.14 -1.01
H 1.99 -0.26 2.40

Cc1ccc([C@@H](CN)Cc2ccco2)cc1:

- 1: C4-C5-C6-C7 -59°; C5-C6-C7-N8 -61°; C6-C7-N8-H25 62°; C5-C6-C9-C10 61°; C6-C9-C10-C11 -111° | 0.0
- 2: C4-C5-C6-C7 117°; C5-C6-C7-N8 -59°; C6-C7-N8-H25 -62°; C5-C6-C9-C10 174°; C6-C9-C10-C11 119° | 0.7
- 3: C4-C5-C6-C7 -83°; C5-C6-C7-N8 64°; C6-C7-N8-H25 171°; C5-C6-C9-C10 58°; C6-C9-C10-C11 -114° | 2.0
- 4: C4-C5-C6-C7 141°; C5-C6-C7-N8 -175°; C6-C7-N8-H25 162°; C5-C6-C9-C10 -72°; C6-C9-C10-C11 92° | 2.5
- 5: C4-C5-C6-C7 116°; C5-C6-C7-N8 -60°; C6-C7-N8-H25 65°; C5-C6-C9-C10 176°; C6-C9-C10-C11 -86° | 2.9

SC1=C[C@@H]1CCl:

- 1: H7-S1-C2-C3 175°; C3-C4-C5-Cl6 -141° | 0.0
- 2: H7-S1-C2-C3 0°; C3-C4-C5-Cl6 -146° | 3.4
- 3: H7-S1-C2-C3 0°; C3-C4-C5-Cl6 85° | 4.2
- 4: H7-S1-C2-C3 -179°; C3-C4-C5-Cl6 86° | 4.4
- 5: H7-S1-C2-C3 179°; C3-C4-C5-Cl6 -30° | 7.5

11
SC1=C[C@@H]1CCl conformer 1, 0.0 kJ/mol
S 0.60 1.52 2.06
C -0.11 0.25 1.17
C -0.62 -0.95 1.11
C -0.63 -0.15 -0.17
C 0.34 -0.46 -1.27
Cl 0.93 1.07 -2.02
H 0.84 2.29 1.00
H -0.92 -1.86 1.58
H -1.56 0.30 -0.52
H 1.22 -0.97 -0.88
H -0.10 -1.04 -2.07

11
SC1=C[C@@H]1CCl conformer 2, 3.4 kJ/mol
S 0.05 -0.57 -2.48
C -0.43 -0.50 -0.84
C -1.28 -0.48 0.14
C 0.18 -0.43 0.53
C 0.78 0.86 1.02
Cl 2.49 1.00 0.49
H -1.19 -0.66 -2.99
H -2.29 -0.52 0.49
H 0.66 -1.32 0.93
H 0.25 1.71 0.61
H 0.79 0.91 2.10

11
SC1=C[C@@H]1CCl conformer 3, 4.2 kJ/mol
S 0.24 2.14 -1.53
C 0.37 0.55 -0.89
C 0.45 -0.74 -0.97
C 0.50 -0.17 0.42
C -0.69 -0.26 1.33
Cl -0.70 -1.83 2.20
H 0.18 1.78 -2.82
H 0.48 -1.64 -1.56
H 1.46 -0.14 0.94
H -1.61 -0.20 0.77
H -0.67 0.51 2.10

11
SC1=C[C@@H]1CCl conformer 4, 4.4 kJ/mol
S 0.85 0.29 -2.59
C 0.36 0.66 -0.98
C 0.43 1.43 0.06
C -0.51 0.26 0.18
C -0.14 -0.94 1.00
Cl -0.58 -0.69 2.72
H 0.08 -0.80 -2.72
H 0.82 2.30 0.55
H -1.58 0.44 0.11
H -0.66 -1.84 0.68
H 0.93 -1.11 0.98

CS(=O)(=O)CC(=O)[C@@H](O)CN:

- 1: C1-S2-C5-C6 69°; S2-C5-C6-O7 -89°; C5-C6-C8-O9 -14°; C6-C8-O9-H18 -59°; C6-C8-C10-N11 -60°; hydrogen bond O9-H···O3 1.97 Å | 0.0
- 2: C1-S2-C5-C6 -70°; S2-C5-C6-O7 63°; C5-C6-C8-O9 -22°; C6-C8-O9-H18 101°; C6-C8-C10-N11 -85°; hydrogen bond O9-H···N11 1.99 Å; hydrogen bond N11-H···O3 2.09 Å | 2.1
- 3: C1-S2-C5-C6 -63°; S2-C5-C6-O7 103°; C5-C6-C8-O9 -166°; C6-C8-O9-H18 -17°; C6-C8-C10-N11 -50°; hydrogen bond O9-H···O7 2.03 Å | 7.0
- 4: C1-S2-C5-C6 70°; S2-C5-C6-O7 -63°; C5-C6-C8-O9 166°; C6-C8-O9-H18 74°; C6-C8-C10-N11 -68°; hydrogen bond O9-H···N11 2.26 Å; hydrogen bond N11-H···O3 2.24 Å | 9.6
- 5: C1-S2-C5-C6 -69°; S2-C5-C6-O7 92°; C5-C6-C8-O9 7°; C6-C8-O9-H18 65°; C6-C8-C10-N11 174°; hydrogen bond O9-H···O4 2.00 Å | 10.8

C=CN(C)Cc1ccc(C#N)cc1:

- 1: C1-C2-N3-C4 6°; C2-N3-C5-C6 -89°; N3-C5-C6-C7 48° | 0.0
- 2: C1-C2-N3-C4 -149°; C2-N3-C5-C6 75°; N3-C5-C6-C7 -156° | 2.3
- 3: C1-C2-N3-C4 10°; C2-N3-C5-C6 63°; N3-C5-C6-C7 40° | 2.8
- 4: C1-C2-N3-C4 158°; C2-N3-C5-C6 86°; N3-C5-C6-C7 158° | 4.1